# Vibrations, calculated (isolated molecules, harmonic)

## CC(=O)Oc1cc(C2CC2)nc([N+](=O)[O-])n1, C9H9N3O4

Vibrational wavenumbers, cm⁻¹: 29, 30, 48, 68, 98, 103, 122, 133, 166, 230, 256, 294, 322, 336, 408, 424, 481, 558, 585, 599, 645, 697, 737, 763, 789, 806, 814, 838, 861, 879, 906, 928, 978, 1004, 1010, 1054, 1063, 1072, 1098, 1108, 1126, 1179, 1214, 1223, 1231, 1273, 1331, 1341, 1410, 1412, 1454, 1464, 1479, 1486, 1499, 1508, 1596, 1617, 1644, 1837, 3069, 3144, 3154, 3156, 3188, 3193, 3247, 3250, 3259
Zero-point energy: 4.979 eV
Entropy at 298.15 K (vibrations below 60 cm^-1 counted as 60): 514.9 J/(mol K)
Rotational constants (GHz): 0.665, 0.383, 0.259

## CC(=O)Oc1cc(N(C)C)ncn1, C8H11N3O2

Vibrational wavenumbers, cm⁻¹: 27, 55, 69, 80, 93, 110, 142, 159, 234, 257, 266, 314, 387, 410, 475, 520, 554, 561, 589, 665, 726, 774, 784, 838, 895, 958, 995, 1000, 1020, 1051, 1071, 1092, 1132, 1164, 1182, 1233, 1245, 1266, 1313, 1339, 1385, 1409, 1443, 1454, 1479, 1484, 1486, 1501, 1504, 1515, 1524, 1564, 1600, 1645, 1822, 3008, 3015, 3068, 3094, 3098, 3143, 3144, 3184, 3185, 3185, 3273
Zero-point energy: 5.223 eV
Entropy at 298.15 K (vibrations below 60 cm^-1 counted as 60): 484.6 J/(mol K)
Rotational constants (GHz): 1.561, 0.490, 0.386

## CC(=O)Oc1cc(N)nc(CN)n1, C7H10N4O2

Vibrational wavenumbers, cm⁻¹: 22, 31, 62, 93, 116, 156, 181, 212, 244, 255, 305, 342, 382, 392, 474, 507, 554, 570, 585, 603, 649, 700, 750, 773, 843, 893, 916, 933, 1003, 1012, 1023, 1065, 1072, 1106, 1153, 1192, 1199, 1246, 1282, 1360, 1393, 1410, 1424, 1450, 1480, 1481, 1486, 1494, 1620, 1635, 1659, 1681, 1825, 3043, 3068, 3108, 3144, 3185, 3255, 3504, 3579, 3601, 3728
Zero-point energy: 4.929 eV
Entropy at 298.15 K (vibrations below 60 cm^-1 counted as 60): 477.6 J/(mol K)
Rotational constants (GHz): 1.134, 0.545, 0.379

## CC(=O)Oc1nc(C(C)C)cc(S(C)(=O)=O)n1, C10H14N2O4S

Vibrational wavenumbers, cm⁻¹: 16, 26, 31, 59, 63, 97, 110, 123, 131, 189, 191, 226, 230, 237, 260, 287, 291, 321, 329, 345, 373, 448, 480, 534, 541, 569, 590, 618, 650, 677, 749, 779, 809, 841, 901, 913, 930, 940, 975, 982, 982, 996, 1011, 1043, 1071, 1126, 1135, 1148, 1186, 1200, 1226, 1232, 1312, 1348, 1350, 1383, 1384, 1400, 1406, 1417, 1419, 1453, 1459, 1464, 1480, 1486, 1494, 1499, 1509, 1523, 1590, 1626, 1833, 3041, 3042, 3054, 3065, 3069, 3119, 3122, 3127, 3131, 3145, 3171, 3186, 3188, 3227
Zero-point energy: 6.555 eV
Entropy at 298.15 K (vibrations below 60 cm^-1 counted as 60): 577.1 J/(mol K)
Rotational constants (GHz): 0.442, 0.355, 0.223

## CC(=O)Oc1nc(CN)cc(S(C)(=O)=O)n1, C8H11N3O4S

Vibrational wavenumbers, cm⁻¹: 19, 27, 54, 60, 74, 98, 116, 121, 172, 190, 204, 235, 246, 285, 289, 300, 319, 364, 417, 490, 534, 541, 558, 580, 587, 632, 653, 725, 780, 802, 840, 888, 906, 926, 974, 981, 987, 998, 1010, 1047, 1071, 1108, 1141, 1182, 1189, 1228, 1235, 1324, 1344, 1351, 1383, 1392, 1406, 1416, 1453, 1461, 1467, 1480, 1486, 1491, 1592, 1626, 1669, 1834, 3022, 3065, 3069, 3078, 3145, 3170, 3187, 3189, 3246, 3520, 3611
Zero-point energy: 5.496 eV
Entropy at 298.15 K (vibrations below 60 cm^-1 counted as 60): 551.3 J/(mol K)
Rotational constants (GHz): 0.532, 0.385, 0.245

## CC(=O)c1cc(C(C)(C)C)ncn1, C10H14N2O

Vibrational wavenumbers, cm⁻¹: 36, 43, 119, 136, 138, 158, 230, 245, 271, 281, 304, 321, 340, 373, 375, 410, 465, 515, 547, 550, 600, 690, 755, 800, 808, 883, 925, 952, 959, 967, 983, 991, 1009, 1047, 1052, 1053, 1116, 1168, 1205, 1247, 1254, 1277, 1302, 1345, 1383, 1395, 1401, 1413, 1431, 1465, 1473, 1485, 1491, 1497, 1500, 1508, 1513, 1532, 1581, 1630, 1761, 3031, 3032, 3036, 3058, 3105, 3107, 3110, 3115, 3130, 3132, 3134, 3172, 3187, 3239
Zero-point energy: 6.156 eV
Entropy at 298.15 K (vibrations below 60 cm^-1 counted as 60): 469.8 J/(mol K)
Rotational constants (GHz): 1.595, 0.490, 0.409